**Conformers (computed, gas phase, atoms numbered as in the SMILES, hydrogens last, from a machine-learned potential, ±0.1 kcal/mol)**

Cc1ccc([C@H]2CC[C@H](CF)CC2)cc1:

{"conformer": "1", "shape": "C4-C5-C6-C7 118°; C8-C9-C10-F11 61°; C5 on C6 equatorial; C10 on C9 equatorial", "energy_above_the_lowest_kcal_per_mol": 0.00}
{"conformer": "2", "shape": "C4-C5-C6-C7 -70°; C8-C9-C10-F11 173°", "energy_above_the_lowest_kcal_per_mol": 6.61}

C#C[C@@H]1CN[C@@H](Cl)[C@@H]1C(=O)CN:

{"conformer": "1", "shape": "C6-C8-C9-O10 124°; C8-C9-C11-N12 -171°; C9-C11-N12-H22 -51°", "energy_above_the_lowest_kcal_per_mol": 0.00}
{"conformer": "2", "shape": "C6-C8-C9-O10 -5°; C8-C9-C11-N12 177°; C9-C11-N12-H22 -63°", "energy_above_the_lowest_kcal_per_mol": 1.20}
{"conformer": "3", "shape": "C6-C8-C9-O10 142°; C8-C9-C11-N12 94°; C9-C11-N12-H22 -178°", "energy_above_the_lowest_kcal_per_mol": 1.66}
{"conformer": "4", "shape": "C6-C8-C9-O10 107°; C8-C9-C11-N12 96°; C9-C11-N12-H22 53°", "energy_above_the_lowest_kcal_per_mol": 1.74}

C#C[C@@H]1CN[C@H](Cl)[C@@H]1C(=O)CN:

{"conformer": "1", "shape": "C6-C8-C9-O10 15°; C8-C9-C11-N12 -176°; C9-C11-N12-H22 46°", "energy_above_the_lowest_kcal_per_mol": 0.00}
{"conformer": "2", "shape": "C6-C8-C9-O10 -153°; C8-C9-C11-N12 175°; C9-C11-N12-H22 67°", "energy_above_the_lowest_kcal_per_mol": 0.09}
{"conformer": "3", "shape": "C6-C8-C9-O10 -60°; C8-C9-C11-N12 -178°; C9-C11-N12-H22 61°", "energy_above_the_lowest_kcal_per_mol": 0.76}
{"conformer": "4", "shape": "C6-C8-C9-O10 160°; C8-C9-C11-N12 178°; C9-C11-N12-H22 -57°", "energy_above_the_lowest_kcal_per_mol": 1.06}
{"conformer": "5", "shape": "C6-C8-C9-O10 13°; C8-C9-C11-N12 172°; C9-C11-N12-H22 146°", "energy_above_the_lowest_kcal_per_mol": 1.37}